Conformers, calculated (isolated molecules, atoms numbered as in the SMILES, hydrogens last, from a machine-learned potential, ±0.1 kcal/mol)

**CCO[C@H]1CCCC[C@@]1(N)OCC**

| conformer | shape | ΔE (kcal/mol) |
| --- | --- | --- |
| 1 | C1-C2-O3-C4 83°; C2-O3-C4-C5 91°; C8-C9-N10-H28 67°; C8-C9-O11-C12 180°; C9-O11-C12-C13 165°; O3 on C4 equatorial; N10 on C9 equatorial; O11 on C9 axial | 0.00 |
| 2 | C1-C2-O3-C4 173°; C2-O3-C4-C5 75°; C8-C9-N10-H28 -162°; C8-C9-O11-C12 -59°; C9-O11-C12-C13 -164°; O3 on C4 equatorial; N10 on C9 equatorial; O11 on C9 axial | 0.84 |
| 3 | C1-C2-O3-C4 174°; C2-O3-C4-C5 80°; C8-C9-N10-H28 -61°; C8-C9-O11-C12 170°; C9-O11-C12-C13 167°; O3 on C4 axial; N10 on C9 axial; O11 on C9 equatorial | 2.21 |
| 4 | C1-C2-O3-C4 81°; C2-O3-C4-C5 106°; C8-C9-N10-H28 -168°; C8-C9-O11-C12 -54°; C9-O11-C12-C13 -165°; O3 on C4 axial; N10 on C9 axial; O11 on C9 equatorial | 3.50 |

**CSCC#C[N+](=O)[O-]**

| conformer | shape | ΔE (kcal/mol) |
| --- | --- | --- |
| 1 | C1-S2-C3-C4 63° | 0.00 |
| 2 | C1-S2-C3-C4 180° | 1.84 |

**NC(=O)[C@H](O)/C=C\C(F)(F)F**

| conformer | shape | ΔE (kcal/mol) |
| --- | --- | --- |
| 1 | H12-N1-C2-O3 -2°; N1-C2-C4-O5 -175°; C2-C4-O5-H15 -3°; C2-C4-C6-C7 -110°; C6-C7-C8-F9 176°; hydrogen bond O5-H···O3 1.94 Å | 0.00 |
| 2 | H12-N1-C2-O3 -5°; N1-C2-C4-O5 -20°; C2-C4-O5-H15 170°; C2-C4-C6-C7 -150°; C6-C7-C8-F9 -47° | 2.42 |
| 3 | H12-N1-C2-O3 178°; N1-C2-C4-O5 -12°; C2-C4-O5-H15 -95°; C2-C4-C6-C7 169°; C6-C7-C8-F9 39° | 3.82 |
| 4 | H12-N1-C2-O3 8°; N1-C2-C4-O5 164°; C2-C4-O5-H15 14°; C2-C4-C6-C7 78°; C6-C7-C8-F9 -33°; hydrogen bond O5-H···O3 2.00 Å | 4.89 |

**OC(O)Cc1ccc(Cl)cc1**

| conformer | shape | ΔE (kcal/mol) |
| --- | --- | --- |
| 1 | H12-O1-C2-O3 -52°; O1-C2-O3-H14 -67°; O1-C2-C4-C5 68°; C2-C4-C5-C6 -82° | 0.00 |
| 2 | H12-O1-C2-O3 -62°; O1-C2-O3-H14 -60°; O1-C2-C4-C5 -68°; C2-C4-C5-C6 -100° | 1.12 |
| 3 | H12-O1-C2-O3 59°; O1-C2-O3-H14 57°; O1-C2-C4-C5 -65°; C2-C4-C5-C6 -88° | 1.67 |
| 4 | H12-O1-C2-O3 -172°; O1-C2-O3-H14 50°; O1-C2-C4-C5 -62°; C2-C4-C5-C6 -87° | 2.50 |

**O=S(=O)(Nc1ccc2c(c1)OCOC2)c1nc(F)n[nH]1**

| conformer | shape | ΔE (kcal/mol) |
| --- | --- | --- |
| 1 | O1-S2-N4-C5 55°; S2-N4-C5-C6 110°; O1-S2-C15-N16 -173° | 0.00 |
| 2 | O1-S2-N4-C5 -55°; S2-N4-C5-C6 -110°; O1-S2-C15-N16 171° | 0.12 |
| 3 | O1-S2-N4-C5 171°; S2-N4-C5-C6 74°; O1-S2-C15-N16 -54° | 0.19 |
| 4 | O1-S2-N4-C5 -21°; S2-N4-C5-C6 -40°; O1-S2-C15-N16 49° | 2.39 |

**S=C=NCc1ccc(Cl)cc1**

| conformer | shape | ΔE (kcal/mol) |
| --- | --- | --- |
| 1 | C2-N3-C4-C5 24°; N3-C4-C5-C6 -78° | 0.00 |
| 2 | C2-N3-C4-C5 -180°; N3-C4-C5-C6 90° | 1.08 |